**Enthalpies of isomers of C12H15N2O2P, computed (isolated molecules, 298.15 K, from a machine-learned potential, ±0.012 eV)**

isomer                                     enthalpy above the lowest of these (eV)
CP(C)[C@@H]1C(=O)NC(=O)[C@H]1c1ccc(N)cc1   0.000
CP(C)[C@@H]1C(=O)NC(=O)[C@@H]1c1ccc(N)cc1  0.054